Bond strengths (computed, gas phase, 298.15 K, ±0.02 eV)

C=Cc1cncc(CC)c1

bond,radicals formed,bond dissociation enthalpy (eV)
C-C,[CH2]c1cncc(C=C)c1 + methyl radical ([CH3]),3.382
C-H,C=Cc1cncc([CH]C)c1 + hydrogen atom ([H]),3.795
C-H,[CH2]Cc1cncc(C=C)c1 + hydrogen atom ([H]),4.416
C-C,C=Cc1c[c]cnc1 + ethyl radical ([CH2]C),4.460
C-H,C=[C]c1cncc(CC)c1 + hydrogen atom ([H]),4.486
C-H,C=Cc1[c]ncc(CC)c1 + hydrogen atom ([H]),4.618
C-H,C=Cc1cn[c]c(CC)c1 + hydrogen atom ([H]),4.642
C-H,C=Cc1[c]c(CC)cnc1 + hydrogen atom ([H]),4.832
C-H,[CH]=Cc1cncc(CC)c1 + hydrogen atom ([H]),4.860
C-C,vinyl radical ([CH]=C) + CCc1c[c]cnc1,5.039

C=Cc1cncc(Cc2ccccc2)c1

bond,radicals formed,bond dissociation enthalpy (eV)
C-H,C=Cc1cncc([CH]c2ccccc2)c1 + hydrogen atom ([H]),3.606
C-C,[CH2]c1cncc(C=C)c1 + phenyl radical ([c]1ccccc1),3.952
C-C,C=Cc1c[c]cnc1 + benzyl radical ([CH2]c1ccccc1),3.965
C-H,C=[C]c1cncc(Cc2ccccc2)c1 + hydrogen atom ([H]),4.499
C-H,C=Cc1[c]ncc(Cc2ccccc2)c1 + hydrogen atom ([H]),4.619
C-H,C=Cc1cn[c]c(Cc2ccccc2)c1 + hydrogen atom ([H]),4.635
C-H,[CH]=Cc1cncc(Cc2ccccc2)c1 + hydrogen atom ([H]),4.822
C-H,C=Cc1[c]c(Cc2ccccc2)cnc1 + hydrogen atom ([H]),4.860
C-H,C=Cc1cncc(Cc2c[c]ccc2)c1 + hydrogen atom ([H]),4.882
C-H,C=Cc1cncc(Cc2[c]cccc2)c1 + hydrogen atom ([H]),4.885
C-H,C=Cc1cncc(Cc2cc[c]cc2)c1 + hydrogen atom ([H]),4.898
C-C,vinyl radical ([CH]=C) + [c]1cncc(Cc2ccccc2)c1,5.047

C=Cc1cncc(S(C)(=O)=O)c1

bond,radicals formed,bond dissociation enthalpy (eV)
C-S,C=Cc1cncc([S](=O)=O)c1 + methyl radical ([CH3]),3.130
C-S,C=Cc1c[c]cnc1 + C[S](=O)=O,3.552
C-H,C=[C]c1cncc(S(C)(=O)=O)c1 + hydrogen atom ([H]),4.498
C-H,[CH2]S(=O)(=O)c1cncc(C=C)c1 + hydrogen atom ([H]),4.527
C-H,C=Cc1[c]ncc(S(C)(=O)=O)c1 + hydrogen atom ([H]),4.634
C-H,C=Cc1cn[c]c(S(C)(=O)=O)c1 + hydrogen atom ([H]),4.710
C-H,[CH]=Cc1cncc(S(C)(=O)=O)c1 + hydrogen atom ([H]),4.828
C-H,C=Cc1[c]c(S(C)(=O)=O)cnc1 + hydrogen atom ([H]),4.918
C-C,vinyl radical ([CH]=C) + CS(=O)(=O)c1c[c]cnc1,5.082

C=Cc1cncc(S)c1

bond,radicals formed,bond dissociation enthalpy (eV)
S-H,C=Cc1cncc([S])c1 + hydrogen atom ([H]),3.506
C-S,C=Cc1c[c]cnc1 + sulfanyl radical ([SH]),3.806
C-H,C=[C]c1cncc(S)c1 + hydrogen atom ([H]),4.487
C-H,C=Cc1[c]ncc(S)c1 + hydrogen atom ([H]),4.645
C-H,C=Cc1cn[c]c(S)c1 + hydrogen atom ([H]),4.655
C-H,[CH]=Cc1cncc(S)c1 + hydrogen atom ([H]),4.827
C-H,C=Cc1[c]c(S)cnc1 + hydrogen atom ([H]),4.862
C-C,vinyl radical ([CH]=C) + Sc1c[c]cnc1,5.048

C=Cc1cncc([N+](=O)[O-])c1

bond,radicals formed,bond dissociation enthalpy (eV)
C-N,C=Cc1c[c]cnc1 + O=[N+][O-],3.112
C-H,C=[C]c1cncc([N+](=O)[O-])c1 + hydrogen atom ([H]),4.504
C-H,C=Cc1[c]ncc([N+](=O)[O-])c1 + hydrogen atom ([H]),4.652
C-H,C=Cc1cn[c]c([N+](=O)[O-])c1 + hydrogen atom ([H]),4.754
C-H,[CH]=Cc1cncc([N+](=O)[O-])c1 + hydrogen atom ([H]),4.827
C-H,C=Cc1[c]c([N+](=O)[O-])cnc1 + hydrogen atom ([H]),4.977
C-C,vinyl radical ([CH]=C) + O=[N+]([O-])c1c[c]cnc1,5.085

CC(=O)Nc1cncc(Br)c1

bond,radicals formed,bond dissociation enthalpy (eV)
C-Br,CC(=O)Nc1c[c]cnc1 + bromine atom ([Br]),3.534
C-N,acetyl radical (C[C]=O) + [NH]c1cncc(Br)c1,3.637
C-C,methyl radical ([CH3]) + O=[C]Nc1cncc(Br)c1,3.857
N-H,CC(=O)[N]c1cncc(Br)c1 + hydrogen atom ([H]),4.238
C-H,[CH2]C(=O)Nc1cncc(Br)c1 + hydrogen atom ([H]),4.251
C-H,CC(=O)Nc1[c]ncc(Br)c1 + hydrogen atom ([H]),4.621
C-H,CC(=O)Nc1cn[c]c(Br)c1 + hydrogen atom ([H]),4.758
C-N,CC([NH])=O + Brc1c[c]cnc1,4.764
C-H,CC(=O)Nc1[c]c(Br)cnc1 + hydrogen atom ([H]),4.943

CC(=O)Nc1cncc(C(=O)O)c1

bond,radicals formed,bond dissociation enthalpy (eV)
C-N,acetyl radical (C[C]=O) + [NH]c1cncc(C(=O)O)c1,3.640
C-C,methyl radical ([CH3]) + O=[C]Nc1cncc(C(=O)O)c1,3.851
N-H,CC(=O)[N]c1cncc(C(=O)O)c1 + hydrogen atom ([H]),4.244
C-H,[CH2]C(=O)Nc1cncc(C(=O)O)c1 + hydrogen atom ([H]),4.263
C-C,CC(=O)Nc1c[c]cnc1 + O=[C]O,4.582
C-H,CC(=O)Nc1[c]ncc(C(=O)O)c1 + hydrogen atom ([H]),4.601
C-H,CC(=O)Nc1cn[c]c(C(=O)O)c1 + hydrogen atom ([H]),4.729
C-O,CC(=O)Nc1cncc([C]=O)c1 + hydroxyl radical ([OH]),4.754
C-N,CC([NH])=O + O=C(O)c1c[c]cnc1,4.760
O-H,CC(=O)Nc1cncc(C([O])=O)c1 + hydrogen atom ([H]),4.773
C-H,CC(=O)Nc1[c]c(C(=O)O)cnc1 + hydrogen atom ([H]),4.949

CC(=O)Nc1cncc(C(C)(C)C)c1

bond,radicals formed,bond dissociation enthalpy (eV)
C-C,C[C](C)c1cncc(NC(C)=O)c1 + methyl radical ([CH3]),3.300
C-N,acetyl radical (C[C]=O) + CC(C)(C)c1cncc([NH])c1,3.615
C-C,methyl radical ([CH3]) + CC(C)(C)c1cncc(N[C]=O)c1,3.830
N-H,CC(=O)[N]c1cncc(C(C)(C)C)c1 + hydrogen atom ([H]),4.193
C-H,[CH2]C(=O)Nc1cncc(C(C)(C)C)c1 + hydrogen atom ([H]),4.246
C-C,CC(=O)Nc1c[c]cnc1 + tert-butyl radical (C[C](C)C),4.308
C-H,[CH2]C(C)(C)c1cncc(NC(C)=O)c1 + hydrogen atom ([H]),4.443
C-H,CC(=O)Nc1[c]ncc(C(C)(C)C)c1 + hydrogen atom ([H]),4.583
C-H,CC(=O)Nc1cn[c]c(C(C)(C)C)c1 + hydrogen atom ([H]),4.630
C-N,CC([NH])=O + CC(C)(C)c1c[c]cnc1,4.776
C-H,CC(=O)Nc1[c]c(C(C)(C)C)cnc1 + hydrogen atom ([H]),4.835